# Computed conformers (gas phase, atoms numbered as in the SMILES, hydrogens last, machine-learned potential, ±0.4 kJ/mol)

## CC/C=C\c1cccc(CCl)c1

conformer	shape	energy above the lowest (kJ/mol)
1	C1-C2-C3-C4 -111°; C3-C4-C5-C6 -139°; C8-C9-C10-Cl11 102°	0.0
2	C1-C2-C3-C4 -136°; C3-C4-C5-C6 142°; C8-C9-C10-Cl11 -103°	0.3
3	C1-C2-C3-C4 -111°; C3-C4-C5-C6 43°; C8-C9-C10-Cl11 92°	1.4
4	C1-C2-C3-C4 -112°; C3-C4-C5-C6 44°; C8-C9-C10-Cl11 -86°	1.5
5	C1-C2-C3-C4 -135°; C3-C4-C5-C6 -40°; C8-C9-C10-Cl11 -90°	1.5

## C#C[C@H]1C[C@H](OC)CCC1=O

conformer	shape	energy above the lowest (kJ/mol)
1	C4-C5-O6-C7 70°	0.0
2	C4-C5-O6-C7 169°	0.4
3	C4-C5-O6-C7 79°	1.0
4	C4-C5-O6-C7 -64°	10.5
5	C4-C5-O6-C7 158°	13.2

## C#C[C@H]1C[C@@H](OC)CCC1=O

conformer	shape	energy above the lowest (kJ/mol)
1	C4-C5-O6-C7 -66°	0.0
2	C4-C5-O6-C7 -75°	2.2
3	C4-C5-O6-C7 61°	10.8
4	C4-C5-O6-C7 -159°	13.2
5	C4-C5-O6-C7 -174°	13.7

## CCNC(=O)OCNC(C)=O

conformer	shape	energy above the lowest (kJ/mol)
1	C1-C2-N3-C4 -84°; C2-N3-C4-O5 -7°; N3-C4-O6-C7 180°; C4-O6-C7-N8 -68°; O6-C7-N8-C9 -91°	0.0
2	C1-C2-N3-C4 -165°; C2-N3-C4-O5 6°; N3-C4-O6-C7 -178°; C4-O6-C7-N8 -69°; O6-C7-N8-C9 -91°	2.2
3	C1-C2-N3-C4 -77°; C2-N3-C4-O5 172°; N3-C4-O6-C7 -179°; C4-O6-C7-N8 -68°; O6-C7-N8-C9 -87°	4.2
4	C1-C2-N3-C4 79°; C2-N3-C4-O5 -173°; N3-C4-O6-C7 178°; C4-O6-C7-N8 -68°; O6-C7-N8-C9 -90°	4.9
5	C1-C2-N3-C4 -175°; C2-N3-C4-O5 -175°; N3-C4-O6-C7 179°; C4-O6-C7-N8 -68°; O6-C7-N8-C9 -89°	6.3

## CC(=O)C/C=C/C=C/[N+](=O)[O-]

conformer	shape	energy above the lowest (kJ/mol)
1	C1-C2-C4-C5 -174°; C2-C4-C5-C6 128°; C5-C6-C7-C8 180°; C7-C8-N9-O10 178°	0.0
2	C1-C2-C4-C5 91°; C2-C4-C5-C6 -117°; C5-C6-C7-C8 179°; C7-C8-N9-O10 0°	1.7
3	C1-C2-C4-C5 -72°; C2-C4-C5-C6 -106°; C5-C6-C7-C8 -179°; C7-C8-N9-O10 1°	3.8
4	C1-C2-C4-C5 -76°; C2-C4-C5-C6 -106°; C5-C6-C7-C8 -179°; C7-C8-N9-O10 0°	3.9
5	C1-C2-C4-C5 -88°; C2-C4-C5-C6 -21°; C5-C6-C7-C8 179°; C7-C8-N9-O10 0°	4.7

## CC(=O)C/C=C/C=C\[N+](=O)[O-]

conformer	shape	energy above the lowest (kJ/mol)
1	C1-C2-C4-C5 171°; C2-C4-C5-C6 -131°; C5-C6-C7-C8 179°; C7-C8-N9-O10 1°	0.0
2	C1-C2-C4-C5 90°; C2-C4-C5-C6 -113°; C5-C6-C7-C8 -180°; C7-C8-N9-O10 -180°	1.6
3	C1-C2-C4-C5 -94°; C2-C4-C5-C6 115°; C5-C6-C7-C8 -180°; C7-C8-N9-O10 175°	1.7
4	C1-C2-C4-C5 45°; C2-C4-C5-C6 115°; C5-C6-C7-C8 -179°; C7-C8-N9-O10 -180°	6.2
5	C1-C2-C4-C5 79°; C2-C4-C5-C6 9°; C5-C6-C7-C8 176°; C7-C8-N9-O10 176°	8.0